## Bond dissociation enthalpies of CCN1CC(S)CC1=O (calculated, isolated molecules, 298.15 K, from a machine-learned potential, ±0.5 kcal/mol)

{"bond": "C-S", "radicals_formed": "CCN1C[CH]CC1=O + sulfanyl radical, [SH]", "bond_dissociation_enthalpy_kcal_per_mol": 72.2}
{"bond": "C-C", "radicals_formed": "methyl radical, [CH3] + [CH2]N1CC(S)CC1=O", "bond_dissociation_enthalpy_kcal_per_mol": 82.8}
{"bond": "S-H", "radicals_formed": "CCN1CC([S])CC1=O + hydrogen atom, [H]", "bond_dissociation_enthalpy_kcal_per_mol": 87.6}
{"bond": "C-H", "radicals_formed": "CCN1[CH]C(S)CC1=O + hydrogen atom, [H]", "bond_dissociation_enthalpy_kcal_per_mol": 90.7}
{"bond": "C-H", "radicals_formed": "CCN1C[C](S)CC1=O + hydrogen atom, [H]", "bond_dissociation_enthalpy_kcal_per_mol": 92.6}
{"bond": "C-H", "radicals_formed": "C[CH]N1CC(S)CC1=O + hydrogen atom, [H]", "bond_dissociation_enthalpy_kcal_per_mol": 92.7}
{"bond": "C-H", "radicals_formed": "CCN1CC(S)[CH]C1=O + hydrogen atom, [H]", "bond_dissociation_enthalpy_kcal_per_mol": 94.5}
{"bond": "C-N", "radicals_formed": "ethyl radical, [CH2]C + O=C1CC(S)C[N]1", "bond_dissociation_enthalpy_kcal_per_mol": 95.0}
{"bond": "C-H", "radicals_formed": "[CH2]CN1CC(S)CC1=O + hydrogen atom, [H]", "bond_dissociation_enthalpy_kcal_per_mol": 102.0}